Distorted molecules: calculated positions (Å) and forces (kJ/mol/Å, ±0.9); atoms in the order of the SMILES, hydrogens last

# N#C[C@H]1O[C@H]1c1ccco1

Energy above the relaxed shape: 151.1 kJ/mol

| atom | x (Å) | y (Å) | z (Å) | Fx (kJ/mol/Å) | Fy (kJ/mol/Å) | Fz (kJ/mol/Å) |
| --- | --- | --- | --- | --- | --- | --- |
| N1 | -2.531 | -1.759 | 0.783 | -477.0 | -1039.1 | -319.2 |
| C2 | -2.086 | -0.818 | 1.049 | 490.0 | 1150.1 | 400.6 |
| C3 | -1.602 | 0.480 | 1.586 | 447.8 | -298.3 | -263.0 |
| O4 | -0.257 | 0.407 | 2.216 | -116.3 | -3.1 | 23.9 |
| C5 | -0.308 | 1.043 | 0.980 | -103.8 | -130.6 | -40.0 |
| C6 | 0.424 | 0.372 | -0.112 | -105.6 | 240.1 | 61.7 |
| C7 | 0.783 | -0.863 | -0.226 | 353.1 | -357.0 | -335.7 |
| C8 | 1.580 | -0.972 | -1.606 | -406.5 | 560.9 | 379.3 |
| C9 | 1.408 | 0.310 | -2.084 | 9.9 | -102.4 | 141.1 |
| O10 | 0.784 | 1.150 | -1.166 | -0.3 | -53.7 | -97.4 |
| H11 | -2.250 | 1.080 | 2.051 | -229.4 | 202.8 | 157.8 |
| H12 | -0.242 | 2.088 | 0.939 | 16.9 | 140.9 | 29.6 |
| H13 | 0.817 | -1.676 | 0.453 | -52.2 | -23.9 | 58.2 |
| H14 | 1.979 | -1.741 | -2.086 | 148.6 | -307.6 | -158.3 |
| H15 | 1.658 | 0.791 | -2.997 | 24.9 | 20.9 | -38.8 |

# C=C(C)C=C=CCC#CC

Energy above the relaxed shape: 749.1 kJ/mol

| atom | x (Å) | y (Å) | z (Å) | Fx (kJ/mol/Å) | Fy (kJ/mol/Å) | Fz (kJ/mol/Å) |
| --- | --- | --- | --- | --- | --- | --- |
| C1 | -0.061 | -2.796 | -3.024 | 308.7 | -39.0 | 139.9 |
| C2 | 0.170 | -2.124 | -1.787 | -1.5 | -25.7 | -523.1 |
| C3 | -0.768 | -2.133 | -0.720 | -35.2 | -118.5 | 257.1 |
| C4 | 1.105 | -1.047 | -1.801 | 187.9 | -345.8 | -703.1 |
| C5 | 1.479 | -0.160 | -1.058 | 59.6 | 847.6 | 1077.2 |
| C6 | 1.491 | 0.719 | 0.176 | -228.6 | -479.1 | -750.5 |
| C7 | 0.677 | 1.893 | 0.292 | 594.1 | 309.4 | -1001.1 |
| C8 | -0.077 | 2.184 | 1.291 | 540.5 | -37.6 | -763.8 |
| C9 | -0.685 | 2.295 | 2.183 | -1022.6 | -11.2 | 1675.3 |
| C10 | -1.420 | 2.117 | 3.555 | -319.6 | 235.2 | -362.7 |
| H11 | -0.778 | -3.576 | -2.909 | -68.6 | -43.2 | -44.4 |
| H12 | 0.779 | -3.028 | -3.897 | -223.4 | 128.2 | 234.7 |
| H13 | -1.529 | -2.886 | -0.926 | 18.8 | -27.5 | 73.8 |
| H14 | -0.181 | -2.196 | 0.256 | -93.6 | -67.0 | -92.6 |
| H15 | -1.288 | -1.228 | -0.554 | -48.0 | 130.7 | -32.7 |
| H16 | 1.784 | -0.894 | -2.756 | -146.7 | -97.4 | 93.7 |
| H17 | 2.225 | 0.432 | 0.779 | 270.9 | -60.2 | 284.5 |
| H18 | 0.141 | 2.163 | -0.812 | 135.7 | -84.7 | 278.1 |
| H19 | 1.844 | 2.821 | 0.181 | -299.6 | -144.2 | 39.9 |
| H20 | -0.884 | 1.753 | 4.438 | -27.6 | -52.9 | -77.8 |
| H21 | -1.646 | 3.189 | 3.719 | 2.1 | -40.6 | 73.4 |
| H22 | -2.677 | 1.772 | 3.262 | 396.8 | 23.4 | 124.5 |

# O=C[C@H](O)[C@H](O)OC(F)(F)F

Energy above the relaxed shape: 48.9 kJ/mol

| atom | x (Å) | y (Å) | z (Å) | Fx (kJ/mol/Å) | Fy (kJ/mol/Å) | Fz (kJ/mol/Å) |
| --- | --- | --- | --- | --- | --- | --- |
| O1 | -0.663 | -2.683 | -0.141 | 1.8 | -2.3 | 3.8 |
| C2 | -0.449 | -1.691 | -0.792 | 9.7 | 0.3 | -19.8 |
| C3 | 0.823 | -0.899 | -0.600 | 171.2 | -15.3 | -245.6 |
| O4 | 1.608 | -1.456 | 0.414 | -9.0 | 21.2 | -26.4 |
| C5 | 0.513 | 0.557 | -0.257 | 19.1 | 5.4 | -22.7 |
| O6 | 1.635 | 1.209 | 0.183 | -0.5 | 0.7 | 3.3 |
| O7 | -0.503 | 0.507 | 0.767 | 1.4 | -6.1 | 1.1 |
| C8 | -1.379 | 1.525 | 0.767 | -3.2 | 1.4 | -1.3 |
| F9 | -0.793 | 2.717 | 0.815 | 0.5 | -0.9 | 0.3 |
| F10 | -2.144 | 1.518 | -0.337 | 1.3 | -0.2 | 1.8 |
| F11 | -2.169 | 1.394 | 1.815 | 1.1 | -0.6 | -1.6 |
| H12 | -1.162 | -1.322 | -1.543 | 1.3 | 1.9 | 1.7 |
| H13 | 1.492 | -0.899 | -1.731 | -191.5 | 1.3 | 308.3 |
| H14 | 1.084 | -2.172 | 0.800 | -2.9 | -6.9 | -3.6 |
| H15 | 0.122 | 1.097 | -1.118 | -0.2 | -1.2 | 1.5 |
| H16 | 2.096 | 0.598 | 0.772 | 0.1 | 1.4 | -1.0 |

# CN(C)CN(C)/C=C/c1ccccc1

Energy above the relaxed shape: 203.3 kJ/mol

| atom | x (Å) | y (Å) | z (Å) | Fx (kJ/mol/Å) | Fy (kJ/mol/Å) | Fz (kJ/mol/Å) |
| --- | --- | --- | --- | --- | --- | --- |
| C1 | -1.051 | -2.655 | -3.446 | 384.5 | -14.1 | 441.8 |
| N2 | -1.079 | -1.579 | -2.453 | -143.7 | -124.4 | 111.2 |
| C3 | -1.325 | -2.131 | -1.121 | -191.7 | 32.6 | 46.6 |
| C4 | 0.117 | -0.836 | -2.434 | 6.4 | 159.6 | -223.5 |
| N5 | -0.014 | 0.389 | -1.710 | 167.6 | 74.7 | 270.7 |
| C6 | -0.976 | 1.371 | -2.040 | -223.0 | -97.9 | -276.0 |
| C7 | 0.479 | 0.457 | -0.346 | -249.7 | 32.8 | -477.1 |
| C8 | 0.077 | 1.333 | 0.543 | -93.6 | 121.0 | 138.0 |
| C9 | 0.635 | 1.273 | 1.878 | 131.1 | 57.7 | 138.3 |
| C10 | -0.014 | 1.952 | 2.949 | 23.9 | -2.8 | 3.2 |
| C11 | 0.449 | 2.045 | 4.255 | 64.1 | -83.0 | 196.5 |
| C12 | 1.625 | 1.305 | 4.650 | -183.8 | 185.1 | -239.7 |
| C13 | 2.255 | 0.751 | 3.567 | 423.2 | -316.6 | -86.7 |
| C14 | 1.900 | 0.683 | 2.188 | -396.6 | 254.1 | 388.1 |
| H15 | -1.907 | -3.167 | -3.346 | -299.7 | -174.9 | -16.1 |
| H16 | -0.889 | -2.202 | -4.323 | 50.1 | 102.2 | -345.5 |
| H17 | -0.185 | -3.372 | -3.134 | -106.7 | 78.7 | -93.6 |
| H18 | -1.489 | -1.343 | -0.371 | 41.5 | 5.8 | -36.2 |
| H19 | -2.301 | -2.672 | -1.066 | 73.2 | 13.9 | -46.9 |
| H20 | -0.562 | -2.795 | -0.732 | 54.4 | -29.0 | -13.6 |
| H21 | 0.259 | -0.559 | -3.560 | 47.5 | -49.4 | 173.5 |
| H22 | 0.944 | -1.403 | -1.994 | 37.2 | 2.2 | -26.2 |
| H23 | -1.945 | 1.193 | -1.518 | 38.7 | 11.0 | -22.4 |
| H24 | -1.235 | 1.274 | -3.195 | 58.5 | 32.7 | 223.7 |
| H25 | -0.677 | 2.377 | -1.818 | 49.0 | 38.2 | 3.7 |
| H26 | 1.131 | -0.313 | -0.246 | 193.9 | -182.3 | 108.0 |
| H27 | -0.724 | 2.086 | 0.369 | 74.8 | -79.3 | -1.9 |
| H28 | -0.940 | 2.433 | 2.749 | -60.6 | 38.1 | -33.8 |
| H29 | -0.084 | 2.582 | 5.099 | 31.2 | -49.0 | -147.4 |
| H30 | 2.072 | 1.386 | 5.608 | 14.3 | -19.0 | 61.8 |
| H31 | 3.276 | 0.157 | 3.761 | -211.4 | 135.5 | -15.0 |
| H32 | 2.394 | 0.114 | 1.525 | 195.6 | -154.4 | -203.3 |